# Enthalpies of isomers (calculated, gas phase, 298.15 K)

## C18H28N4S (±0.3 kcal/mol)

isomer,relative enthalpy (kcal/mol)
c1cnc(CCN2CC[C@H]3N[C@H]4CCCS[C@@H]4CC[C@@H]3C2)cn1,0.0
c1cnc(CCN2CC[C@H]3N[C@H]4CCCS[C@H]4CC[C@@H]3C2)cn1,0.8
c1cnc(CCN2CC[C@H]3N[C@H]4CCCS[C@@H]4CC[C@H]3C2)cn1,2.0
c1cnc(CCN2CC[C@H]3N[C@H]4CCCS[C@H]4CC[C@H]3C2)cn1,6.9

## C13H16N2O (±0.7 kcal/mol)

isomer,relative enthalpy (kcal/mol)
CC(C)(C)c1cc2cccc(C(N)=O)c2[nH]1,0.0
CC(=O)Nc1cc2cccc(C(C)C)c2[nH]1,9.5

## C10H12O (±0.2 kcal/mol)

isomer,relative enthalpy (kcal/mol)
OCC/C=C/c1ccccc1,0.0
OCC/C=C\c1ccccc1,1.8

## C13H20N2O4SSi (±0.3 kcal/mol)

isomer,relative enthalpy (kcal/mol)
C[Si](C)(C)O/N=C/c1ncc(SCC(=O)O)cc1CCO,0.0
C[Si](C)(C)O/N=C\c1ncc(SCC(=O)O)cc1CCO,1.4

## C4H8O2Si (±0.3 kcal/mol)

isomer,relative enthalpy (kcal/mol)
C/C([SiH3])=C/C(=O)O,0.0
O=C(/C=C\O)C[SiH3],7.1
O=C([SiH3])/C=C/CO,32.3

## C10H18O2S (±0.2 kcal/mol)

isomer,relative enthalpy (kcal/mol)
CS(=O)(=O)[C@H]1CCC[C@@H](C2CC2)C1,0.0
CS(=O)(=O)[C@H]1CCC[C@H](C2CC2)C1,1.3